Computed reaction energies (isolated molecules, 298.15 K, from a machine-learned potential, ±3 kJ/mol)

reaction: type, reaction enthalpy (kJ/mol), Gibbs energy of reaction (kJ/mol)
OCc1cccs1 + O[N+](=O)[O-] → O=[N+]([O-])c1ccsc1CO + O: nitration of the aromatic ring with nitric acid, -127, -117
OCc1cccs1 + O[N+](=O)[O-] → O=[N+]([O-])c1ccc(CO)s1 + O: nitration of the aromatic ring with nitric acid, -110, -104
OCc1cccs1 → O=Cc1cccs1 + [H][H]: loss of hydrogen from the alcohol, 56, 22
OCc1cccs1 + C → CO + Cc1cccs1: exchange of groups with methane, 19, 11
O=[N+]([O-])C1CCCCC1 + ClCl → O=[N+]([O-])C1CCCCC1Cl + Cl: chlorination of a saturated carbon, -125, -123
O=[N+]([O-])C1CCCCC1 + ClCl → O=[N+]([O-])C1(Cl)CCCCC1 + Cl: chlorination of a saturated carbon, -114, -109
O=[N+]([O-])C1CCCCC1 + 3 [H][H] → NC1CCCCC1 + 2 O: reduction of the nitro group with hydrogen, -428, -413